Calculated heats of reaction (isolated molecules, 298.15 K, ±0.03 eV)

reaction: type; heat of reaction (eV)
- O=C(CCl)NCOC(=O)CF + hydrogen chloride, Cl → CC(=O)NCOC(=O)CF + chlorine, ClCl: reverse of the chlorination of a saturated carbon; 1.122
- acetic acid, CC(=O)O + NCOC(=O)CO → CC(=O)NCOC(=O)CO + water, O: reverse of the hydrolysis of the C(=O)-N bond; -0.163